## Bond lengths and angles (calculated, gas phase, atoms numbered as in the SMILES, hydrogens last)

### COC(=O)COCOCCc1ccccc1

| bond | length (Å) |
| --- | --- |
| C1-O2 | 1.432 |
| O2-C3 | 1.342 |
| C3=O4 | 1.202 |
| C3-C5 | 1.514 |
| C5-O6 | 1.404 |
| O6-C7 | 1.407 |
| C7-O8 | 1.397 |
| O8-C9 | 1.420 |
| C9-C10 | 1.519 |
| C10-C11 | 1.504 |
| C11:C12 | 1.394 |
| C12:C13 | 1.391 |
| C13:C14 | 1.391 |
| C14:C15 | 1.391 |
| C15:C16 | 1.390 |
| C16:C11 | 1.395 |
| C1-H17 | 1.087 |
| C1-H18 | 1.084 |
| C1-H19 | 1.087 |
| C5-H20 | 1.088 |
| C5-H21 | 1.093 |
| C7-H22 | 1.088 |
| C7-H23 | 1.091 |
| C9-H24 | 1.094 |
| C9-H25 | 1.092 |
| C10-H26 | 1.090 |
| C10-H27 | 1.091 |
| C12-H28 | 1.082 |
| C13-H29 | 1.081 |
| C14-H30 | 1.081 |
| C15-H31 | 1.081 |
| C16-H32 | 1.083 |

| angle | value (degrees) |
| --- | --- |
| C1-O2-C3 | 114.5 |
| O2-C3-O4 | 124.1 |
| O2-C3-C5 | 109.7 |
| O4-C3-C5 | 126.2 |
| C3-C5-O6 | 112.9 |
| C5-O6-C7 | 113.8 |
| O6-C7-O8 | 112.6 |
| C7-O8-C9 | 113.5 |
| O8-C9-C10 | 107.8 |
| C9-C10-C11 | 111.2 |
| C10-C11-C12 | 120.9 |
| C10-C11-C16 | 120.4 |
| C12-C11-C16 | 118.6 |
| C11-C12-C13 | 120.8 |

### COC(=O)COCOCN

| bond | length (Å) |
| --- | --- |
| C1-O2 | 1.433 |
| O2-C3 | 1.341 |
| C3=O4 | 1.201 |
| C3-C5 | 1.516 |
| C5-O6 | 1.400 |
| O6-C7 | 1.410 |
| C7-O8 | 1.395 |
| O8-C9 | 1.435 |
| C9-N10 | 1.422 |
| C1-H11 | 1.083 |
| C1-H12 | 1.086 |
| C1-H13 | 1.086 |
| C5-H14 | 1.088 |
| C5-H15 | 1.093 |
| C7-H16 | 1.091 |
| C7-H17 | 1.088 |
| C9-H18 | 1.093 |
| C9-H19 | 1.089 |
| N10-H20 | 1.010 |
| N10-H21 | 1.010 |

| angle | value (degrees) |
| --- | --- |
| C1-O2-C3 | 114.4 |
| O2-C3-O4 | 124.3 |
| O2-C3-C5 | 109.7 |
| O4-C3-C5 | 126.0 |
| C3-C5-O6 | 112.7 |
| C5-O6-C7 | 113.1 |
| O6-C7-O8 | 112.7 |
| C7-O8-C9 | 112.8 |
| O8-C9-N10 | 111.4 |

### COC(=O)COCOCS(C)(=O)=O

| bond | length (Å) |
| --- | --- |
| C1-O2 | 1.433 |
| O2-C3 | 1.336 |
| C3=O4 | 1.201 |
| C3-C5 | 1.507 |
| C5-O6 | 1.413 |
| O6-C7 | 1.392 |
| C7-O8 | 1.404 |
| O8-C9 | 1.393 |
| C9-S10 | 1.819 |
| S10-C11 | 1.763 |
| S10=O12 | 1.436 |
| S10=O13 | 1.435 |
| C1-H14 | 1.087 |
| C1-H15 | 1.086 |
| C1-H16 | 1.083 |
| C5-H17 | 1.094 |
| C5-H18 | 1.089 |
| C7-H19 | 1.091 |
| C7-H20 | 1.091 |
| C9-H21 | 1.094 |
| C9-H22 | 1.088 |
| C11-H23 | 1.085 |
| C11-H24 | 1.087 |
| C11-H25 | 1.088 |

| angle | value (degrees) |
| --- | --- |
| C1-O2-C3 | 114.4 |
| O2-C3-O4 | 124.7 |
| O2-C3-C5 | 109.4 |
| O4-C3-C5 | 125.9 |
| C3-C5-O6 | 108.6 |
| C5-O6-C7 | 112.5 |
| O6-C7-O8 | 113.0 |
| C7-O8-C9 | 115.5 |
| O8-C9-S10 | 116.7 |
| C9-S10-C11 | 106.6 |
| C9-S10-O12 | 103.9 |
| C9-S10-O13 | 108.6 |
| C11-S10-O12 | 107.4 |
| C11-S10-O13 | 109.1 |